# Conformers (computed, isolated molecules, atoms numbered as in the SMILES, hydrogens last, from a machine-learned potential, ±0.004 eV)

## COc1ccc(CC(=O)C[C@@H](O)C(C)C)cc1

conformer: shape | relative energy (eV)
- 1: C1-O2-C3-C4 -179°; C5-C6-C7-C8 -64°; C6-C7-C8-O9 103°; C7-C8-C10-C11 166°; C8-C10-C11-O12 64°; hydrogen bond O12-H···O9 2.08 Å | 0.000
- 2: C1-O2-C3-C4 -180°; C5-C6-C7-C8 115°; C6-C7-C8-O9 113°; C7-C8-C10-C11 174°; C8-C10-C11-O12 60°; hydrogen bond O12-H···O9 2.06 Å | 0.003
- 3: C1-O2-C3-C4 179°; C5-C6-C7-C8 -69°; C6-C7-C8-O9 108°; C7-C8-C10-C11 135°; C8-C10-C11-O12 66°; hydrogen bond O12-H···O9 1.98 Å | 0.013
- 4: C1-O2-C3-C4 -1°; C5-C6-C7-C8 111°; C6-C7-C8-O9 120°; C7-C8-C10-C11 -156°; C8-C10-C11-O12 -66°; hydrogen bond O12-H···O9 2.05 Å | 0.053
- 5: C1-O2-C3-C4 -180°; C5-C6-C7-C8 102°; C6-C7-C8-O9 19°; C7-C8-C10-C11 -178°; C8-C10-C11-O12 57°; hydrogen bond O12-H···O9 2.06 Å | 0.065

## COc1ccc(CC(=O)C[C@@H](O)CC#N)cc1

- 1: C1-O2-C3-C4 1°; C5-C6-C7-C8 -73°; C6-C7-C8-O9 103°; C7-C8-C10-C11 136°; C8-C10-C11-O12 65°; hydrogen bond O12-H···O9 1.97 Å | 0.000
- 2: C1-O2-C3-C4 -179°; C5-C6-C7-C8 106°; C6-C7-C8-O9 118°; C7-C8-C10-C11 -162°; C8-C10-C11-O12 -62°; hydrogen bond O12-H···O9 2.03 Å | 0.013
- 3: C1-O2-C3-C4 -1°; C5-C6-C7-C8 -70°; C6-C7-C8-O9 103°; C7-C8-C10-C11 165°; C8-C10-C11-O12 62°; hydrogen bond O12-H···O9 2.05 Å | 0.014
- 4: C1-O2-C3-C4 -179°; C5-C6-C7-C8 74°; C6-C7-C8-O9 -104°; C7-C8-C10-C11 178°; C8-C10-C11-O12 61°; hydrogen bond O12-H···O9 2.07 Å | 0.038

## COc1ccc(CC(=O)C[C@@H](O)CO)cc1

- 1: C1-O2-C3-C4 -1°; C5-C6-C7-C8 110°; C6-C7-C8-O9 103°; C7-C8-C10-C11 164°; C8-C10-C11-O12 60°; hydrogen bond O12-H···O9 2.00 Å | 0.000
- 2: C1-O2-C3-C4 179°; C5-C6-C7-C8 -71°; C6-C7-C8-O9 106°; C7-C8-C10-C11 137°; C8-C10-C11-O12 175°; hydrogen bond O12-H···O14 2.26 Å | 0.056
- 3: C1-O2-C3-C4 -179°; C5-C6-C7-C8 117°; C6-C7-C8-O9 117°; C7-C8-C10-C11 -125°; C8-C10-C11-O12 -54°; hydrogen bond O12-H···O9 1.90 Å | 0.059
- 4: C1-O2-C3-C4 178°; C5-C6-C7-C8 -66°; C6-C7-C8-O9 106°; C7-C8-C10-C11 119°; C8-C10-C11-O12 -70°; hydrogen bond O12-H···O14 2.18 Å; hydrogen bond O14-H···O9 1.90 Å | 0.117
- 5: C1-O2-C3-C4 -180°; C5-C6-C7-C8 67°; C6-C7-C8-O9 -112°; C7-C8-C10-C11 99°; C8-C10-C11-O12 -71°; hydrogen bond O14-H···O9 2.09 Å | 0.134